Calculated conformers (isolated molecules, atoms numbered as in the SMILES, hydrogens last, ±0.1 kcal/mol):

**C=C(C)[C@H](N)C(=O)NCC(N)=O**

conformer: shape | ΔE (kcal/mol)
1: C1-C2-C4-N5 -118°; C2-C4-N5-H19 45°; C2-C4-C6-O7 -75°; C4-C6-N8-C9 -177°; C6-N8-C9-C10 81°; hydrogen bond N11-H···O7 2.01 Å | 0.00
2: C1-C2-C4-N5 -110°; C2-C4-N5-H19 -45°; C2-C4-C6-O7 -38°; C4-C6-N8-C9 178°; C6-N8-C9-C10 -81°; hydrogen bond N11-H···O7 2.01 Å | 0.68
3: C1-C2-C4-N5 20°; C2-C4-N5-H19 67°; C2-C4-C6-O7 -36°; C4-C6-N8-C9 179°; C6-N8-C9-C10 -82°; hydrogen bond N11-H···O7 2.01 Å | 1.58
4: C1-C2-C4-N5 111°; C2-C4-N5-H19 -71°; C2-C4-C6-O7 110°; C4-C6-N8-C9 178°; C6-N8-C9-C10 -80°; hydrogen bond N11-H···O7 2.03 Å | 2.36

**C=C(C)[C@H](N)C(=O)NCCC#N**

1: C1-C2-C4-N5 18°; C2-C4-N5-H19 48°; C2-C4-C6-O7 -80°; C4-C6-N8-C9 178°; C6-N8-C9-C10 -72° | 0.00
2: C1-C2-C4-N5 -130°; C2-C4-N5-H19 88°; C2-C4-C6-O7 143°; C4-C6-N8-C9 179°; C6-N8-C9-C10 -74° | 0.65
3: C1-C2-C4-N5 -120°; C2-C4-N5-H19 164°; C2-C4-C6-O7 -77°; C4-C6-N8-C9 176°; C6-N8-C9-C10 -71° | 0.92
4: C1-C2-C4-N5 19°; C2-C4-N5-H19 164°; C2-C4-C6-O7 -78°; C4-C6-N8-C9 -174°; C6-N8-C9-C10 -76° | 1.39
5: C1-C2-C4-N5 -110°; C2-C4-N5-H19 72°; C2-C4-C6-O7 -38°; C4-C6-N8-C9 173°; C6-N8-C9-C10 -73° | 1.46

**C=C(C)[C@H](N)C(=O)NCCC(=O)O**

1: C1-C2-C4-N5 19°; C2-C4-N5-H20 166°; C2-C4-C6-O7 -80°; C4-C6-N8-C9 -179°; C6-N8-C9-C10 -84° | 0.00
2: C1-C2-C4-N5 -130°; C2-C4-N5-H20 -153°; C2-C4-C6-O7 147°; C4-C6-N8-C9 -172°; C6-N8-C9-C10 81°; hydrogen bond N5-H···O7 2.15 Å | 0.28
3: C1-C2-C4-N5 -113°; C2-C4-N5-H20 49°; C2-C4-C6-O7 -74°; C4-C6-N8-C9 -172°; C6-N8-C9-C10 77° | 0.29
4: C1-C2-C4-N5 14°; C2-C4-N5-H20 54°; C2-C4-C6-O7 -87°; C4-C6-N8-C9 163°; C6-N8-C9-C10 -90°; hydrogen bond N8-H···N5 2.15 Å | 0.80
5: C1-C2-C4-N5 -111°; C2-C4-N5-H20 -48°; C2-C4-C6-O7 -35°; C4-C6-N8-C9 -180°; C6-N8-C9-C10 79° | 1.02

**C=C(C)[C@H](N)C(=O)NCCO**

1: C1-C2-C4-N5 20°; C2-C4-N5-H18 45°; C2-C4-C6-O7 -78°; C4-C6-N8-C9 -171°; C6-N8-C9-C10 -66°; hydrogen bond O11-H···O7 1.85 Å | 0.00
2: C1-C2-C4-N5 -127°; C2-C4-N5-H18 155°; C2-C4-C6-O7 126°; C4-C6-N8-C9 -178°; C6-N8-C9-C10 -77°; hydrogen bond O11-H···O7 1.89 Å | 2.28
3: C1-C2-C4-N5 20°; C2-C4-N5-H18 167°; C2-C4-C6-O7 -77°; C4-C6-N8-C9 -173°; C6-N8-C9-C10 -156° | 2.31
4: C1-C2-C4-N5 -116°; C2-C4-N5-H18 160°; C2-C4-C6-O7 -73°; C4-C6-N8-C9 -172°; C6-N8-C9-C10 -84° | 2.88
5: C1-C2-C4-N5 -130°; C2-C4-N5-H18 89°; C2-C4-C6-O7 144°; C4-C6-N8-C9 -179°; C6-N8-C9-C10 -81°; hydrogen bond N5-H···O7 2.15 Å | 3.15

**C=C(C)[C@H](N)C(=O)NCS**

1: C1-C2-C4-N5 -120°; C2-C4-N5-H17 47°; C2-C4-C6-O7 -74°; C4-C6-N8-C9 -171°; C6-N8-C9-S10 72° | 0.00
2: C1-C2-C4-N5 -119°; C2-C4-N5-H17 162°; C2-C4-C6-O7 -80°; C4-C6-N8-C9 175°; C6-N8-C9-S10 -75° | 0.55
3: C1-C2-C4-N5 -116°; C2-C4-N5-H17 -95°; C2-C4-C6-O7 110°; C4-C6-N8-C9 170°; C6-N8-C9-S10 -72° | 0.93
4: C1-C2-C4-N5 18°; C2-C4-N5-H17 66°; C2-C4-C6-O7 -40°; C4-C6-N8-C9 172°; C6-N8-C9-S10 -75° | 1.29
5: C1-C2-C4-N5 15°; C2-C4-N5-H17 61°; C2-C4-C6-O7 -20°; C4-C6-N8-C9 -174°; C6-N8-C9-S10 75° | 1.32

**C=C(C)[C@H](N)C(=O)NCSC**

1: C1-C2-C4-N5 17°; C2-C4-N5-H18 165°; C2-C4-C6-O7 -80°; C4-C6-N8-C9 179°; C6-N8-C9-S10 -105° | 0.00
2: C1-C2-C4-N5 -129°; C2-C4-N5-H18 50°; C2-C4-C6-O7 -81°; C4-C6-N8-C9 -172°; C6-N8-C9-S10 97° | 0.58
3: C1-C2-C4-N5 -129°; C2-C4-N5-H18 -153°; C2-C4-C6-O7 145°; C4-C6-N8-C9 -172°; C6-N8-C9-S10 102°; hydrogen bond N5-H···O7 2.16 Å | 0.65
4: C1-C2-C4-N5 -109°; C2-C4-N5-H18 70°; C2-C4-C6-O7 -34°; C4-C6-N8-C9 -179°; C6-N8-C9-S10 106° | 0.88
5: C1-C2-C4-N5 -127°; C2-C4-N5-H18 -83°; C2-C4-C6-O7 91°; C4-C6-N8-C9 168°; C6-N8-C9-S10 -107° | 1.29